# Reaction energies (calculated, gas phase, 298.15 K, ±0.8 kcal/mol)

reaction	type	heat of reaction (kcal/mol)
Cc1nc(C(C)C)cc([N+](=O)[O-])n1 + O = Cc1nccc(C(C)C)n1 + O[N+](=O)[O-]	reverse of the nitration of the aromatic ring with nitric acid	27.8